Isomers (calculated, gas phase, 298.15 K, ±0.3 kcal/mol):

C17H29N3O3S

| isomer | relative enthalpy (kcal/mol) |
| --- | --- |
| NC(=O)[C@@H]1CC[C@@H](NC(=O)[C@@H]2CC[C@@H]3NCCC[C@H]3C2)OCSC1 | 10.5 |
| NC(=O)[C@@H]1CC[C@@H](NC(=O)[C@@H]2CC[C@@H]3NCCC[C@@H]3C2)OCSC1 | 8.5 |
| NC(=O)[C@@H]1CC[C@@H](NC(=O)[C@@H]2CC[C@H]3NCCC[C@@H]3C2)OCSC1 | 7.4 |
| NC(=O)[C@@H]1CC[C@@H](NC(=O)[C@H]2CC[C@@H]3NCCC[C@H]3C2)OCSC1 | 0.0 |

C11H14N2O7S

| isomer | relative enthalpy (kcal/mol) |
| --- | --- |
| C#CC[C@@H](O)O[C@@H](O)[C@H](C(=O)CS(N)(=O)=O)c1cnoc1 | 3.1 |
| C#CC[C@@H](O)O[C@H](O)[C@H](C(=O)CS(N)(=O)=O)c1cnoc1 | 1.3 |
| C#CC[C@@H](O)O[C@@H](O)[C@@H](C(=O)CS(N)(=O)=O)c1cnoc1 | 1.2 |
| C#CC[C@@H](O)O[C@H](O)[C@@H](C(=O)CS(N)(=O)=O)c1cnoc1 | 0.0 |

C17H22N4O2S

| isomer | relative enthalpy (kcal/mol) |
| --- | --- |
| CO[C@@H]1CCc2nc(CCSC)cnc2[C@@H]1OCc1cncnc1 | 1.1 |
| CO[C@@H]1CCc2nc(CCSC)cnc2[C@H]1OCc1cncnc1 | 0.0 |